## Heats of reaction (calculated, isolated molecules, 298.15 K, ±3 kJ/mol)

reaction                                                 heat of reaction (kJ/mol)  Gibbs energy of reaction (kJ/mol)
CCCC=CC(=O)CBr + O (water) = CCCCC(O)C(=O)CBr            -36                        12
CCCC=CC(=O)CBr + O (water) = CCCC=CC(O)(O)CBr            -21                        27
CCCC=CC(=O)CBr + BrBr (bromine) = CCCC(Br)C(Br)C(=O)CBr  -104                       -55
CCCC=CC(=O)CBr + [H][H] (hydrogen) = CCCC=CC(O)CBr       -64                        -28